Conformers of N#C[C@@H]([SiH3])Cc1ccccc1, computed (isolated molecules, atoms numbered as in the SMILES, hydrogens last, machine-learned potential, ±0.1 kcal/mol):

conformer  shape                                relative energy (kcal/mol)
1          C2-C3-C5-C6 -70°; C3-C5-C6-C7 79°    0.00
2          C2-C3-C5-C6 65°; C3-C5-C6-C7 90°     0.02
3          C2-C3-C5-C6 -179°; C3-C5-C6-C7 -73°  0.12